Effects of one substituent, calculated (isolated molecules, 298.15 K, machine-learned potential, ±0.6 kcal/mol)

Bond dissociation enthalpy:

| substituent | molecule | product | bond dissociation enthalpy (kcal/mol) |
| --- | --- | --- | --- |
| aminomethyl | CC(=O)c1cccc(CCCN)c1 | CC(=O)c1c[c]cc(CCCN)c1 + [H] | 112.4 |
| carbamoyl | CC(=O)c1cccc(CCC(N)=O)c1 | CC(=O)c1c[c]cc(CCC(N)=O)c1 + [H] | 112.5 |
| benzyl | CC(=O)c1cccc(CCCc2ccccc2)c1 | CC(=O)c1c[c]cc(CCCc2ccccc2)c1 + [H] | 112.5 |
| hydroxymethyl | CC(=O)c1cccc(CCCO)c1 | CC(=O)c1c[c]cc(CCCO)c1 + [H] | 112.5 |
| acetamido | CC(=O)NCCc1cccc(C(C)=O)c1 | CC(=O)NCCc1c[c]cc(C(C)=O)c1 + [H] | 112.5 |
| acetyl | CC(=O)CCc1cccc(C(C)=O)c1 | CC(=O)CCc1c[c]cc(C(C)=O)c1 + [H] | 112.5 |
| phenyl | CC(=O)c1cccc(CCc2ccccc2)c1 | CC(=O)c1c[c]cc(CCc2ccccc2)c1 + [H] | 112.5 |
| methoxy | COCCc1cccc(C(C)=O)c1 | COCCc1c[c]cc(C(C)=O)c1 + [H] | 112.5 |
| cyclopropyl | CC(=O)c1cccc(CCC2CC2)c1 | CC(=O)c1c[c]cc(CCC2CC2)c1 + [H] | 112.5 |
| dimethylamino | CC(=O)c1cccc(CCN(C)C)c1 | CC(=O)c1c[c]cc(CCN(C)C)c1 + [H] | 112.5 |
| formyl | CC(=O)c1cccc(CCC=O)c1 | CC(=O)c1c[c]cc(CCC=O)c1 + [H] | 112.5 |
| amino | CC(=O)c1cccc(CCN)c1 | CC(=O)c1c[c]cc(CCN)c1 + [H] | 112.5 |
| vinyl | C=CCCc1cccc(C(C)=O)c1 | C=CCCc1c[c]cc(C(C)=O)c1 + [H] | 112.6 |
| methoxycarbonyl | COC(=O)CCc1cccc(C(C)=O)c1 | COC(=O)CCc1c[c]cc(C(C)=O)c1 + [H] | 112.6 |
| carboxy | CC(=O)c1cccc(CCC(=O)O)c1 | CC(=O)c1c[c]cc(CCC(=O)O)c1 + [H] | 112.6 |
| methylthio | CSCCc1cccc(C(C)=O)c1 | CSCCc1c[c]cc(C(C)=O)c1 + [H] | 112.6 |
| isopropyl | CC(=O)c1cccc(CCC(C)C)c1 | CC(=O)c1c[c]cc(CCC(C)C)c1 + [H] | 112.6 |
| ethynyl | C#CCCc1cccc(C(C)=O)c1 | C#CCCc1c[c]cc(C(C)=O)c1 + [H] | 112.6 |
| tert-butyl | CC(=O)c1cccc(CCC(C)(C)C)c1 | CC(=O)c1c[c]cc(CCC(C)(C)C)c1 + [H] | 112.7 |
| methyl | CCCc1cccc(C(C)=O)c1 | CCCc1c[c]cc(C(C)=O)c1 + [H] | 112.7 |
| H | CCc1cccc(C(C)=O)c1 | CCc1c[c]cc(C(C)=O)c1 + [H] | 112.7 |
| ethyl | CCCCc1cccc(C(C)=O)c1 | CCCCc1c[c]cc(C(C)=O)c1 + [H] | 112.7 |
| fluoro | CC(=O)c1cccc(CCF)c1 | CC(=O)c1c[c]cc(CCF)c1 + [H] | 112.7 |
| mercapto | CC(=O)c1cccc(CCS)c1 | CC(=O)c1c[c]cc(CCS)c1 + [H] | 112.7 |
| cyano | CC(=O)c1cccc(CCC#N)c1 | CC(=O)c1c[c]cc(CCC#N)c1 + [H] | 112.8 |
| methylsulfonyl | CC(=O)c1cccc(CCS(C)(=O)=O)c1 | CC(=O)c1c[c]cc(CCS(C)(=O)=O)c1 + [H] | 112.8 |
| acetoxy | CC(=O)OCCc1cccc(C(C)=O)c1 | CC(=O)OCCc1c[c]cc(C(C)=O)c1 + [H] | 112.8 |
| hydroxy | CC(=O)c1cccc(CCO)c1 | CC(=O)c1c[c]cc(CCO)c1 + [H] | 112.8 |
| nitro | CC(=O)c1cccc(CC[N+](=O)[O-])c1 | CC(=O)c1c[c]cc(CC[N+](=O)[O-])c1 + [H] | 112.9 |
| chloro | CC(=O)c1cccc(CCCl)c1 | CC(=O)c1c[c]cc(CCCl)c1 + [H] | 112.9 |
| bromo | CC(=O)c1cccc(CCBr)c1 | CC(=O)c1c[c]cc(CCBr)c1 + [H] | 112.9 |
| trifluoromethyl | CC(=O)c1cccc(CCC(F)(F)F)c1 | CC(=O)c1c[c]cc(CCC(F)(F)F)c1 + [H] | 112.9 |

Deprotonation enthalpy:

| substituent | molecule | product | deprotonation enthalpy (kcal/mol) |
| --- | --- | --- | --- |
| nitro | CC(C)(C)CNc1cccc([N+](=O)[O-])c1 | CC(C)(C)C[N-]c1cccc([N+](=O)[O-])c1 | 348.4 |
| cyano | CC(C)(C)CNc1cccc(C#N)c1 | CC(C)(C)C[N-]c1cccc(C#N)c1 | 348.8 |
| methylsulfonyl | CC(C)(C)CNc1cccc(S(C)(=O)=O)c1 | CC(C)(C)C[N-]c1cccc(S(C)(=O)=O)c1 | 348.9 |
| trifluoromethyl | CC(C)(C)CNc1cccc(C(F)(F)F)c1 | CC(C)(C)C[N-]c1cccc(C(F)(F)F)c1 | 352.0 |
| formyl | CC(C)(C)CNc1cccc(C=O)c1 | CC(C)(C)C[N-]c1cccc(C=O)c1 | 352.3 |
| bromo | CC(C)(C)CNc1cccc(Br)c1 | CC(C)(C)C[N-]c1cccc(Br)c1 | 353.3 |
| acetoxy | CC(=O)Oc1cccc(NCC(C)(C)C)c1 | CC(=O)Oc1cccc([N-]CC(C)(C)C)c1 | 353.7 |
| chloro | CC(C)(C)CNc1cccc(Cl)c1 | CC(C)(C)C[N-]c1cccc(Cl)c1 | 354.1 |
| acetyl | CC(=O)c1cccc(NCC(C)(C)C)c1 | CC(=O)c1cccc([N-]CC(C)(C)C)c1 | 354.3 |
| carbamoyl | CC(C)(C)CNc1cccc(C(N)=O)c1 | CC(C)(C)C[N-]c1cccc(C(N)=O)c1 | 354.4 |
| acetamido | CC(=O)Nc1cccc(NCC(C)(C)C)c1 | CC(=O)Nc1cccc([N-]CC(C)(C)C)c1 | 354.4 |
| carboxy | CC(C)(C)CNc1cccc(C(=O)O)c1 | CC(C)(C)C[N-]c1cccc(C(=O)O)c1 | 354.5 |
| methoxycarbonyl | COC(=O)c1cccc(NCC(C)(C)C)c1 | COC(=O)c1cccc([N-]CC(C)(C)C)c1 | 355.5 |
| fluoro | CC(C)(C)CNc1cccc(F)c1 | CC(C)(C)C[N-]c1cccc(F)c1 | 355.8 |
| mercapto | CC(C)(C)CNc1cccc(S)c1 | CC(C)(C)C[N-]c1cccc(S)c1 | 355.8 |
| ethynyl | C#Cc1cccc(NCC(C)(C)C)c1 | C#Cc1cccc([N-]CC(C)(C)C)c1 | 356.1 |
| hydroxymethyl | CC(C)(C)CNc1cccc(CO)c1 | CC(C)(C)C[N-]c1cccc(CO)c1 | 356.6 |
| methylthio | CSc1cccc(NCC(C)(C)C)c1 | CSc1cccc([N-]CC(C)(C)C)c1 | 357.0 |
| phenyl | CC(C)(C)CNc1cccc(-c2ccccc2)c1 | CC(C)(C)C[N-]c1cccc(-c2ccccc2)c1 | 357.4 |
| aminomethyl | CC(C)(C)CNc1cccc(CN)c1 | CC(C)(C)C[N-]c1cccc(CN)c1 | 357.9 |
| vinyl | C=Cc1cccc(NCC(C)(C)C)c1 | C=Cc1cccc([N-]CC(C)(C)C)c1 | 358.0 |
| hydroxy | CC(C)(C)CNc1cccc(O)c1 | CC(C)(C)C[N-]c1cccc(O)c1 | 358.6 |
| methoxy | COc1cccc(NCC(C)(C)C)c1 | COc1cccc([N-]CC(C)(C)C)c1 | 359.8 |
| tert-butyl | CC(C)(C)CNc1cccc(C(C)(C)C)c1 | CC(C)(C)C[N-]c1cccc(C(C)(C)C)c1 | 360.2 |
| isopropyl | CC(C)c1cccc(NCC(C)(C)C)c1 | CC(C)c1cccc([N-]CC(C)(C)C)c1 | 360.2 |
| cyclopropyl | CC(C)(C)CNc1cccc(C2CC2)c1 | CC(C)(C)C[N-]c1cccc(C2CC2)c1 | 360.3 |
| ethyl | CCc1cccc(NCC(C)(C)C)c1 | CCc1cccc([N-]CC(C)(C)C)c1 | 360.5 |
| H | CC(C)(C)CNc1ccccc1 | CC(C)(C)C[N-]c1ccccc1 | 360.7 |
| methyl | Cc1cccc(NCC(C)(C)C)c1 | Cc1cccc([N-]CC(C)(C)C)c1 | 360.8 |
| dimethylamino | CN(C)c1cccc(NCC(C)(C)C)c1 | CN(C)c1cccc([N-]CC(C)(C)C)c1 | 361.0 |
| amino | CC(C)(C)CNc1cccc(N)c1 | CC(C)(C)C[N-]c1cccc(N)c1 | 361.4 |

Proton affinity:

| substituent | molecule | product | proton affinity (kcal/mol) |
| --- | --- | --- | --- |
| nitro | CS(=O)(=O)c1cccc([N+](=O)[O-])n1 | CS(=O)(=O)c1cccc([N+](=O)[O-])[nH+]1 | 201.8 |
| cyano | CS(=O)(=O)c1cccc(C#N)n1 | CS(=O)(=O)c1cccc(C#N)[nH+]1 | 202.5 |
| fluoro | CS(=O)(=O)c1cccc(F)n1 | CS(=O)(=O)c1cccc(F)[nH+]1 | 205.1 |
| trifluoromethyl | CS(=O)(=O)c1cccc(C(F)(F)F)n1 | CS(=O)(=O)c1cccc(C(F)(F)F)[nH+]1 | 205.6 |
| methylsulfonyl | CS(=O)(=O)c1cccc(S(C)(=O)=O)n1 | CS(=O)(=O)c1cccc(S(C)(=O)=O)[nH+]1 | 207.7 |
| chloro | CS(=O)(=O)c1cccc(Cl)n1 | CS(=O)(=O)c1cccc(Cl)[nH+]1 | 209.4 |
| formyl | CS(=O)(=O)c1cccc(C=O)n1 | CS(=O)(=O)c1cccc(C=O)[nH+]1 | 210.2 |
| bromo | CS(=O)(=O)c1cccc(Br)n1 | CS(=O)(=O)c1cccc(Br)[nH+]1 | 210.4 |
| hydroxy | CS(=O)(=O)c1cccc(O)n1 | CS(=O)(=O)c1cccc(O)[nH+]1 | 211.4 |
| carbamoyl | CS(=O)(=O)c1cccc(C(N)=O)n1 | CS(=O)(=O)c1cccc(C(N)=O)[nH+]1 | 211.8 |
| carboxy | CS(=O)(=O)c1cccc(C(=O)O)n1 | CS(=O)(=O)c1cccc(C(=O)O)[nH+]1 | 212.0 |
| mercapto | CS(=O)(=O)c1cccc(S)n1 | CS(=O)(=O)c1cccc(S)[nH+]1 | 213.7 |
| acetyl | CC(=O)c1cccc(S(C)(=O)=O)n1 | CC(=O)c1cccc(S(C)(=O)=O)[nH+]1 | 214.0 |
| H | CS(=O)(=O)c1ccccn1 | CS(=O)(=O)c1cccc[nH+]1 | 214.9 |
| ethynyl | C#Cc1cccc(S(C)(=O)=O)n1 | C#Cc1cccc(S(C)(=O)=O)[nH+]1 | 215.7 |
| methoxy | COc1cccc(S(C)(=O)=O)n1 | COc1cccc(S(C)(=O)=O)[nH+]1 | 215.7 |
| acetoxy | CC(=O)Oc1cccc(S(C)(=O)=O)n1 | CC(=O)Oc1cccc(S(C)(=O)=O)[nH+]1 | 216.9 |
| methylthio | CSc1cccc(S(C)(=O)=O)n1 | CSc1cccc(S(C)(=O)=O)[nH+]1 | 217.0 |
| methoxycarbonyl | COC(=O)c1cccc(S(C)(=O)=O)n1 | COC(=O)c1cccc(S(C)(=O)=O)[nH+]1 | 217.1 |
| vinyl | C=Cc1cccc(S(C)(=O)=O)n1 | C=Cc1cccc(S(C)(=O)=O)[nH+]1 | 218.3 |
| methyl | Cc1cccc(S(C)(=O)=O)n1 | Cc1cccc(S(C)(=O)=O)[nH+]1 | 219.0 |
| ethyl | CCc1cccc(S(C)(=O)=O)n1 | CCc1cccc(S(C)(=O)=O)[nH+]1 | 220.1 |
| cyclopropyl | CS(=O)(=O)c1cccc(C2CC2)n1 | CS(=O)(=O)c1cccc(C2CC2)[nH+]1 | 220.1 |
| amino | CS(=O)(=O)c1cccc(N)n1 | CS(=O)(=O)c1cccc(N)[nH+]1 | 220.1 |
| hydroxymethyl | CS(=O)(=O)c1cccc(CO)n1 | CS(=O)(=O)c1cccc(CO)[nH+]1 | 220.4 |
| isopropyl | CC(C)c1cccc(S(C)(=O)=O)n1 | CC(C)c1cccc(S(C)(=O)=O)[nH+]1 | 221.1 |
| acetamido | CC(=O)Nc1cccc(S(C)(=O)=O)n1 | CC(=O)Nc1cccc(S(C)(=O)=O)[nH+]1 | 221.2 |
| phenyl | CS(=O)(=O)c1cccc(-c2ccccc2)n1 | CS(=O)(=O)c1cccc(-c2ccccc2)[nH+]1 | 221.6 |
| tert-butyl | CC(C)(C)c1cccc(S(C)(=O)=O)n1 | CC(C)(C)c1cccc(S(C)(=O)=O)[nH+]1 | 222.3 |
| benzyl | CS(=O)(=O)c1cccc(Cc2ccccc2)n1 | CS(=O)(=O)c1cccc(Cc2ccccc2)[nH+]1 | 224.1 |
| aminomethyl | CS(=O)(=O)c1cccc(CN)n1 | CS(=O)(=O)c1cccc(CN)[nH+]1 | 225.6 |
| dimethylamino | CN(C)c1cccc(S(C)(=O)=O)n1 | CN(C)c1cccc(S(C)(=O)=O)[nH+]1 | 226.7 |